Isomers (calculated, isolated molecules, 298.15 K):

C15H26BNO4 (±0.3 kcal/mol):

| isomer | relative enthalpy (kcal/mol) |
| --- | --- |
| CN[C@@H]1C[C@]2(C)C[C@@]3(C(=O)OC)CC[C@@]23[C@@H](C)[C@@H]1B(O)O | 2.5 |
| CN[C@@H]1C[C@@]2(C)C[C@]3(C(=O)OC)CC[C@]23[C@H](C)[C@@H]1B(O)O | 0.0 |

C8H14F2O3 (±0.2 kcal/mol):

| isomer | relative enthalpy (kcal/mol) |
| --- | --- |
| CC(C)O[C@@]1(F)C[C@](O)(F)O[C@H]1C | 0.8 |
| CC(C)O[C@@]1(F)C[C@@](O)(F)O[C@@H]1C | 0.0 |
| CC(C)O[C@@]1(F)C[C@](O)(F)O[C@@H]1C | 0.9 |
| CC(C)O[C@@]1(F)C[C@@](O)(F)O[C@H]1C | 1.2 |

C13H15NO4 (±0.8 kcal/mol):

| isomer | relative enthalpy (kcal/mol) |
| --- | --- |
| C=C[C@@H](O/C=C\CCO)c1ccc([N+](=O)[O-])cc1 | 124.8 |
| C=CC[C@@H](Cc1ccc([N+](=O)[O-])cc1)OC(C)=O | 87.2 |
| COc1ccc(/C=N/OC(=O)CCC(C)=O)cc1 | 63.0 |
| O=C(CC1CCC1)OCc1ccc([N+](=O)[O-])cc1 | 97.0 |
| CC(=O)NCC(=O)OC(=O)CCc1ccccc1 | 0.0 |

C6H9BrO3 (±0.2 kcal/mol):

| isomer | relative enthalpy (kcal/mol) |
| --- | --- |
| O=C(O)[C@@H]1CCC[C@@H](Br)O1 | 0.0 |
| O=C(O)[C@@H]1CCC[C@H](Br)O1 | 2.7 |